Bond dissociation enthalpies, computed (gas phase, 298.15 K, some bonds left out, machine-learned potential, ±0.03 eV)

O=C(Nc1cn[nH]c1)C1CCCC1Nc1ccncc1

bond	radicals formed	bond dissociation enthalpy (eV)
C-H	O=C(Nc1[c][nH]nc1)C1CCCC1Nc1ccncc1 + hydrogen atom ([H])	5.238
C-N	[NH]C(=O)C1CCCC1Nc1ccncc1 + [c]1cn[nH]c1	5.173
C-H	O=C(Nc1[c]n[nH]c1)C1CCCC1Nc1ccncc1 + hydrogen atom ([H])	5.130
C-H	O=C(Nc1cn[nH]c1)C1CCCC1Nc1[c]cncc1 + hydrogen atom ([H])	4.898
C-H	O=C(Nc1cn[nH]c1)C1CCCC1Nc1c[c]ncc1 + hydrogen atom ([H])	4.637
C-N	[NH]C1CCCC1C(=O)Nc1cn[nH]c1 + [c]1ccncc1	4.476
N-H	O=C(NC1=C[N]N=C1)C1CCCC1Nc1ccncc1 + hydrogen atom ([H])	4.334
C-H	O=C(Nc1cn[nH]c1)C1CC[CH]C1Nc1ccncc1 + hydrogen atom ([H])	4.213
C-H	O=C(Nc1cn[nH]c1)C1[CH]CCC1Nc1ccncc1 + hydrogen atom ([H])	4.212
C-H	O=C(Nc1cn[nH]c1)C1C[CH]CC1Nc1ccncc1 + hydrogen atom ([H])	4.200
N-H	O=C([N]c1cn[nH]c1)C1CCCC1Nc1ccncc1 + hydrogen atom ([H])	4.046
N-H	O=C(Nc1cn[nH]c1)C1CCCC1[N]c1ccncc1 + hydrogen atom ([H])	4.031
C-H	O=C(Nc1cn[nH]c1)[C]1CCCC1Nc1ccncc1 + hydrogen atom ([H])	3.960
C-H	O=C(Nc1cn[nH]c1)C1CCC[C]1Nc1ccncc1 + hydrogen atom ([H])	3.956
C-C	O=[C]Nc1cn[nH]c1 + [CH]1CCCC1Nc1ccncc1	3.877
C-N	O=[C]C1CCCC1Nc1ccncc1 + [NH]c1cn[nH]c1	3.773
C-N	O=C(Nc1cn[nH]c1)C1[CH]CCC1 + [NH]c1ccncc1	3.453

O=C(Nc1cn[nH]n1)C1CN1COc1ccc2nnsc2c1

bond	radicals formed	bond dissociation enthalpy (eV)
C-N	[NH]C(=O)C1CN1COc1ccc2nnsc2c1 + [c]1cn[nH]n1	5.276
C-H	O=C(Nc1[c]n[nH]n1)C1CN1COc1ccc2nnsc2c1 + hydrogen atom ([H])	5.273
C-H	O=C(Nc1cn[nH]n1)C1CN1COc1c[c]c2nnsc2c1 + hydrogen atom ([H])	4.976
C-H	O=C(Nc1cn[nH]n1)C1CN1COc1[c]cc2nnsc2c1 + hydrogen atom ([H])	4.936
C-H	O=C(Nc1cn[nH]n1)C1CN1COc1[c]c2snnc2cc1 + hydrogen atom ([H])	4.932
C-H	O=C(Nc1cn[nH]n1)C1[CH]N1COc1ccc2nnsc2c1 + hydrogen atom ([H])	4.575
C-H	O=C(Nc1cn[nH]n1)[C]1CN1COc1ccc2nnsc2c1 + hydrogen atom ([H])	4.502
C-O	[O]CN1CC1C(=O)Nc1cn[nH]n1 + [c]1ccc2nnsc2c1	4.474
N-H	O=C(NC1=N[N]N=C1)C1CN1COc1ccc2nnsc2c1 + hydrogen atom ([H])	4.404
N-H	O=C([N]c1cn[nH]n1)C1CN1COc1ccc2nnsc2c1 + hydrogen atom ([H])	4.402
C-C	O=[C]Nc1cn[nH]n1 + [CH]1CN1COc1ccc2nnsc2c1	4.268
C-H	O=C(Nc1cn[nH]n1)C1CN1[CH]Oc1ccc2nnsc2c1 + hydrogen atom ([H])	4.151
C-N	O=[C]C1CN1COc1ccc2nnsc2c1 + [NH]c1cn[nH]n1	3.941
C-N	O=C(Nc1cn[nH]n1)C1C[N]1 + [CH2]Oc1ccc2nnsc2c1	3.630
C-O	[CH2]N1CC1C(=O)Nc1cn[nH]n1 + [O]c1ccc2nnsc2c1	2.933

O=C(Nc1cnc(Cl)o1)N1CCCC(C(F)(F)F)SC1

bond	radicals formed	bond dissociation enthalpy (eV)
C-F	O=C(Nc1cnc(Cl)o1)N1CCCC([C](F)F)SC1 + fluorine atom ([F])	5.513
C-H	O=C(Nc1[c]nc(Cl)o1)N1CCCC(C(F)(F)F)SC1 + hydrogen atom ([H])	5.272
C-N	[NH]C(=O)N1CCCC(C(F)(F)F)SC1 + Clc1nc[c]o1	4.939
C-Cl	O=C(Nc1cn[c]o1)N1CCCC(C(F)(F)F)SC1 + chlorine atom ([Cl])	4.315
C-H	O=C(Nc1cnc(Cl)o1)N1C[CH]CC(C(F)(F)F)SC1 + hydrogen atom ([H])	4.250
C-H	O=C(Nc1cnc(Cl)o1)N1CC[CH]C(C(F)(F)F)SC1 + hydrogen atom ([H])	4.165
C-H	O=C(Nc1cnc(Cl)o1)N1[CH]CCC(C(F)(F)F)SC1 + hydrogen atom ([H])	4.074
C-N	O=[C]Nc1cnc(Cl)o1 + FC(F)(F)C1CCC[N]CS1	4.015
C-H	O=C(Nc1cnc(Cl)o1)N1[CH]SC(C(F)(F)F)CCC1 + hydrogen atom ([H])	3.945
C-H	O=C(Nc1cnc(Cl)o1)N1CCC[C](C(F)(F)F)SC1 + hydrogen atom ([H])	3.933
C-C	O=C(Nc1cnc(Cl)o1)N1CCC[CH]SC1 + F[C](F)F	3.819
N-H	O=C([N]c1cnc(Cl)o1)N1CCCC(C(F)(F)F)SC1 + hydrogen atom ([H])	3.539
C-N	O=[C]N1CCCC(C(F)(F)F)SC1 + [NH]c1cnc(Cl)o1	3.025

O=C(Nc1cnc(O)cc1Cl)c1nnno1

bond	radicals formed	bond dissociation enthalpy (eV)
C-N	[NH]C(=O)c1nnno1 + Oc1cc(Cl)[c]cn1	5.088
C-H	O=C(Nc1cnc(O)[c]c1Cl)c1nnno1 + hydrogen atom ([H])	5.050
C-O	O=C(Nc1cn[c]cc1Cl)c1nnno1 + hydroxyl radical ([OH])	5.001
C-H	O=C(Nc1[c]nc(O)cc1Cl)c1nnno1 + hydrogen atom ([H])	4.757
N-H	O=C([N]c1cnc(O)cc1Cl)c1nnno1 + hydrogen atom ([H])	4.331
C-Cl	O=C(Nc1[c]cc(O)nc1)c1nnno1 + chlorine atom ([Cl])	4.219
O-H	[O]c1cc(Cl)c(NC(=O)c2nnno2)cn1 + hydrogen atom ([H])	4.121
C-N	O=[C]c1nnno1 + [NH]c1cnc(O)cc1Cl	3.839

O=C(Nc1cnc2nncnc2c1)C1CCCSC1

bond	radicals formed	bond dissociation enthalpy (eV)
C-H	O=C(Nc1[c]c2ncnnc2nc1)C1CCCSC1 + hydrogen atom ([H])	5.005
C-N	[NH]C(=O)C1CCCSC1 + [c]1cnc2nncnc2c1	4.827
C-H	O=C(Nc1cnc2nn[c]nc2c1)C1CCCSC1 + hydrogen atom ([H])	4.800
C-H	O=C(Nc1[c]nc2nncnc2c1)C1CCCSC1 + hydrogen atom ([H])	4.548
C-H	O=C(Nc1cnc2nncnc2c1)C1[CH]CCSC1 + hydrogen atom ([H])	4.302
N-H	O=C([N]c1cnc2nncnc2c1)C1CCCSC1 + hydrogen atom ([H])	4.299
C-H	O=C(Nc1cnc2nncnc2c1)C1C[CH]CSC1 + hydrogen atom ([H])	4.262
C-H	O=C(Nc1cnc2nncnc2c1)C1[CH]SCCC1 + hydrogen atom ([H])	4.109
C-H	O=C(Nc1cnc2nncnc2c1)C1CC[CH]SC1 + hydrogen atom ([H])	4.070
C-H	O=C(Nc1cnc2nncnc2c1)[C]1CCCSC1 + hydrogen atom ([H])	3.941
C-C	O=[C]Nc1cnc2nncnc2c1 + [CH]1CCCSC1	3.777
C-N	O=[C]C1CCCSC1 + [NH]c1cnc2nncnc2c1	3.693

O=C(Nc1cnc[nH]1)N1CCCC1

bond	radicals formed	bond dissociation enthalpy (eV)
C-H	O=C(Nc1[c]nc[nH]1)N1CCCC1 + hydrogen atom ([H])	5.099
C-H	O=C(Nc1cn[c][nH]1)N1CCCC1 + hydrogen atom ([H])	5.068
C-N	[NH]C(=O)N1CCCC1 + [c]1cnc[nH]1	4.953
C-H	O=C(Nc1cnc[nH]1)N1C[CH]CC1 + hydrogen atom ([H])	4.293
C-N	O=[C]Nc1cnc[nH]1 + C1CC[N]C1	3.993
C-H	O=C(Nc1cnc[nH]1)N1[CH]CCC1 + hydrogen atom ([H])	3.970
N-H	O=C(NC1=CN=C[N]1)N1CCCC1 + hydrogen atom ([H])	3.687
N-H	O=C([N]c1cnc[nH]1)N1CCCC1 + hydrogen atom ([H])	3.419
C-N	O=[C]N1CCCC1 + [NH]c1cnc[nH]1	3.238

O=C(Nc1cncc(B(O)O)c1)c1ccco1

bond	radicals formed	bond dissociation enthalpy (eV)
B-O	O=C(Nc1cncc([B]O)c1)c1ccco1 + hydroxyl radical ([OH])	6.377
C-H	O=C(Nc1cncc(B(O)O)c1)c1[c]cco1 + hydrogen atom ([H])	5.270
C-H	O=C(Nc1cncc(B(O)O)c1)c1c[c]co1 + hydrogen atom ([H])	5.219
C-H	O=C(Nc1cncc(B(O)O)c1)c1cc[c]o1 + hydrogen atom ([H])	5.201
C-B	O=C(Nc1c[c]cnc1)c1ccco1 + O[B]O	5.030
O-H	[O]B(O)c1cncc(NC(=O)c2ccco2)c1 + hydrogen atom ([H])	4.936
C-C	O=[C]Nc1cncc(B(O)O)c1 + [c]1ccco1	4.811
C-H	O=C(Nc1[c]c(B(O)O)cnc1)c1ccco1 + hydrogen atom ([H])	4.762
C-N	[NH]C(=O)c1ccco1 + OB(O)c1c[c]cnc1	4.759
C-H	O=C(Nc1cn[c]c(B(O)O)c1)c1ccco1 + hydrogen atom ([H])	4.709
C-H	O=C(Nc1[c]ncc(B(O)O)c1)c1ccco1 + hydrogen atom ([H])	4.590
N-H	O=C([N]c1cncc(B(O)O)c1)c1ccco1 + hydrogen atom ([H])	4.254
C-N	O=[C]c1ccco1 + [NH]c1cncc(B(O)O)c1	3.694

O=C(Nc1cncc(O)c1)C1COc2nnncc21

bond	radicals formed	bond dissociation enthalpy (eV)
C-H	O=C(Nc1[c]c(O)cnc1)C1COc2nnncc21 + hydrogen atom ([H])	4.930
C-O	O=C(Nc1c[c]cnc1)C1COc2nnncc21 + hydroxyl radical ([OH])	4.846
C-N	[NH]C(=O)C1COc2nnncc21 + Oc1c[c]cnc1	4.788
C-H	O=C(Nc1cn[c]c(O)c1)C1COc2nnncc21 + hydrogen atom ([H])	4.675
C-H	O=C(Nc1cncc(O)c1)C1COc2nnn[c]c21 + hydrogen atom ([H])	4.653
C-H	O=C(Nc1[c]ncc(O)c1)C1COc2nnncc21 + hydrogen atom ([H])	4.641
C-H	O=C(Nc1cncc(O)c1)C1[CH]Oc2nnncc21 + hydrogen atom ([H])	4.148
N-H	O=C([N]c1cncc(O)c1)C1COc2nnncc21 + hydrogen atom ([H])	4.093
O-H	[O]c1cncc(NC(=O)C2COc3nnncc32)c1 + hydrogen atom ([H])	3.883
C-N	O=[C]C1COc2nnncc21 + [NH]c1cncc(O)c1	3.687
C-H	O=C(Nc1cncc(O)c1)[C]1COc2nnncc21 + hydrogen atom ([H])	3.522
C-C	O=[C]Nc1cncc(O)c1 + [CH]1COc2nnncc21	3.068